**Conformers (computed, gas phase, atoms numbered as in the SMILES, hydrogens last, ±0.1 kcal/mol)**

**C[C@@H]1[C@H](Br)Cc2c(c[nH]c2NO)[C@H]1CN**

{"conformer": "1", "shape": "N9-C10-N11-O12 -101°; C10-N11-O12-H26 126°; C7-C13-C14-N15 65°; C13-C14-N15-H30 180°", "relative_energy_kcal_per_mol": 0.00}
{"conformer": "2", "shape": "N9-C10-N11-O12 95°; C10-N11-O12-H26 -127°; C7-C13-C14-N15 64°; C13-C14-N15-H30 -63°", "relative_energy_kcal_per_mol": 0.56}
{"conformer": "3", "shape": "N9-C10-N11-O12 -94°; C10-N11-O12-H26 128°; C7-C13-C14-N15 57°; C13-C14-N15-H30 -65°", "relative_energy_kcal_per_mol": 1.00}
{"conformer": "4", "shape": "N9-C10-N11-O12 100°; C10-N11-O12-H26 -126°; C7-C13-C14-N15 -174°; C13-C14-N15-H30 -64°", "relative_energy_kcal_per_mol": 1.60}
{"conformer": "5", "shape": "N9-C10-N11-O12 -97°; C10-N11-O12-H26 126°; C7-C13-C14-N15 -71°; C13-C14-N15-H30 169°", "relative_energy_kcal_per_mol": 1.85}

**C[C@H]1[C@H](Br)Cc2c(c[nH]c2NO)[C@@H]1CN**

{"conformer": "1", "shape": "N9-C10-N11-O12 -94°; C10-N11-O12-H26 128°; C7-C13-C14-N15 -64°; C13-C14-N15-H30 -179°", "relative_energy_kcal_per_mol": 0.00}
{"conformer": "2", "shape": "N9-C10-N11-O12 -96°; C10-N11-O12-H26 125°; C7-C13-C14-N15 72°; C13-C14-N15-H30 -173°", "relative_energy_kcal_per_mol": 0.59}
{"conformer": "3", "shape": "N9-C10-N11-O12 100°; C10-N11-O12-H26 -127°; C7-C13-C14-N15 63°; C13-C14-N15-H30 167°", "relative_energy_kcal_per_mol": 0.83}
{"conformer": "4", "shape": "N9-C10-N11-O12 100°; C10-N11-O12-H26 -126°; C7-C13-C14-N15 64°; C13-C14-N15-H30 -61°", "relative_energy_kcal_per_mol": 1.24}
{"conformer": "5", "shape": "N9-C10-N11-O12 99°; C10-N11-O12-H26 -127°; C7-C13-C14-N15 178°; C13-C14-N15-H30 171°", "relative_energy_kcal_per_mol": 2.43}

**Nc1cccc(C(=O)OCC(=O)O)c1**

{"conformer": "1", "shape": "H15-N1-C2-C3 28°; C5-C6-C7-O8 -176°; C6-C7-O9-C10 -177°; C7-O9-C10-C11 74°; O9-C10-C11-O12 5°", "relative_energy_kcal_per_mol": 0.00}
{"conformer": "2", "shape": "H15-N1-C2-C3 -27°; C5-C6-C7-O8 3°; C6-C7-O9-C10 -178°; C7-O9-C10-C11 74°; O9-C10-C11-O12 7°", "relative_energy_kcal_per_mol": 0.19}
{"conformer": "3", "shape": "H15-N1-C2-C3 158°; C5-C6-C7-O8 -177°; C6-C7-O9-C10 -179°; C7-O9-C10-C11 71°; O9-C10-C11-O12 -168°", "relative_energy_kcal_per_mol": 0.65}
{"conformer": "4", "shape": "H15-N1-C2-C3 157°; C5-C6-C7-O8 -3°; C6-C7-O9-C10 -180°; C7-O9-C10-C11 -70°; O9-C10-C11-O12 167°", "relative_energy_kcal_per_mol": 0.87}
{"conformer": "5", "shape": "H15-N1-C2-C3 -158°; C5-C6-C7-O8 -2°; C6-C7-O9-C10 180°; C7-O9-C10-C11 178°; O9-C10-C11-O12 -1°", "relative_energy_kcal_per_mol": 1.19}

**C(#Cc1ccccc1)O/N=C\c1nncs1**

{"conformer": "1", "shape": "C1-O9-N10-C11 -179°; N10-C11-C12-N13 -179°", "relative_energy_kcal_per_mol": 0.00}
{"conformer": "2", "shape": "C1-O9-N10-C11 179°; N10-C11-C12-N13 -180°", "relative_energy_kcal_per_mol": 0.01}
{"conformer": "3", "shape": "C1-O9-N10-C11 180°; N10-C11-C12-N13 0°", "relative_energy_kcal_per_mol": 6.07}